# Conformers of COC[C@H]1COC(=O)[C@H]1C(=O)O, calculated (gas phase, atoms numbered as in the SMILES, hydrogens last, from a machine-learned potential, ±0.4 kJ/mol)

conformer,shape,energy above the lowest (kJ/mol)
1,C1-O2-C3-C4 177°; O2-C3-C4-C5 60°; C7-C9-C10-O11 158°; C9-C10-O12-H22 7°; hydrogen bond O12-H···O8 1.78 Å,0.00
2,C1-O2-C3-C4 86°; O2-C3-C4-C5 62°; C7-C9-C10-O11 158°; C9-C10-O12-H22 7°; hydrogen bond O12-H···O8 1.79 Å,5.73
3,C1-O2-C3-C4 178°; O2-C3-C4-C5 -172°; C7-C9-C10-O11 74°; C9-C10-O12-H22 177°,8.76
4,C1-O2-C3-C4 -179°; O2-C3-C4-C5 60°; C7-C9-C10-O11 43°; C9-C10-O12-H22 -179°,11.08
5,C1-O2-C3-C4 -162°; O2-C3-C4-C5 -50°; C7-C9-C10-O11 -153°; C9-C10-O12-H22 178°,11.14